**Computed geometry and vibrations (isolated molecules, Å, at the energy minimum)**

CCOc1ccc(C(=O)[C@H]2[C@H](NC)N[C@@H]3SCC[C@H]23)c(Br)c1, C16H21BrN2O2S:

43
C16H21BrN2O2S
H -3.2790 -3.2619 2.3432
C -1.2805 -0.9498 -0.8359
H -1.9459 1.3791 -1.8207
C 1.3136 2.1566 -2.2971
H 5.0706 4.3780 -3.3087
H 3.6113 4.6294 -4.2750
C -0.7105 -3.9406 0.9740
N -0.8687 0.2647 2.3465
O -2.2646 -1.2405 -1.4859
C -1.4862 1.2780 3.1927
H 0.5012 -4.6092 2.6642
C 1.0594 -0.0576 -1.4095
C 1.8870 0.9588 -1.8796
H -0.0359 -3.9907 0.1184
C -2.4146 -2.6182 2.1980
H -3.7392 -1.1288 1.8805
N -2.8168 -1.2289 2.2841
H -0.0443 -1.4101 0.8495
H -0.4133 -0.4233 2.9372
H 3.6847 5.2284 -2.6143
H -2.4668 -3.0143 0.0772
C -0.8697 1.2758 -1.8246
C -1.7186 -2.8117 0.8448
H 2.9508 0.7919 -1.9238
H 3.8022 2.8839 -1.7692
O 2.0189 3.2161 -2.7522
H -2.2868 0.8813 3.8235
H -1.8997 2.0642 2.5601
H 0.8545 -2.9645 2.1272
C -0.0758 2.3084 -2.2757
H 3.7277 2.2818 -3.4354
H -0.7241 1.7253 3.8267
H -0.5029 3.2385 -2.6204
C -1.0976 -1.4370 0.5834
Br 1.9110 -1.6948 -0.9710
C 3.9833 4.4178 -3.2751
C -0.3209 0.0739 -1.3549
C 3.4385 3.1040 -2.7760
S -1.1550 -3.0630 3.4676
H -2.3807 0.3289 0.9661
C 0.0607 -3.6975 2.2689
H -1.2423 -4.8908 1.0412
C -1.8350 -0.4315 1.5298

Vibrational wavenumbers, cm⁻¹: 16, 19, 23, 41, 75, 88, 101, 106, 112, 121, 138, 145, 169, 190, 213, 226, 244, 253, 274, 285, 312, 323, 345, 384, 430, 443, 459, 470, 504, 524, 586, 598, 622, 645, 676, 680, 704, 712, 723, 758, 814, 826, 833, 846, 853, 864, 878, 886, 925, 953, 956, 959, 976, 981, 1016, 1024, 1032, 1065, 1073, 1090, 1095, 1107, 1150, 1151, 1151, 1164, 1166, 1189, 1190, 1207, 1221, 1240, 1262, 1265, 1287, 1300, 1301, 1313, 1318, 1327, 1334, 1351, 1360, 1392, 1405, 1410, 1427, 1436, 1442, 1458, 1487, 1494, 1495, 1506, 1510, 1513, 1523, 1534, 1537, 1600, 1649, 1733, 3010, 3018, 3046, 3048, 3055, 3057, 3063, 3075, 3079, 3097, 3100, 3120, 3124, 3124, 3137, 3143, 3194, 3214, 3233, 3492, 3531
Zero-point energy: 9.643 eV
Entropy at 298.15 K (vibrations below 60 cm^-1 counted as 60): 647.8 J/(mol K)
Rotational constants (GHz): 0.380, 0.125, 0.112

CCOc1ccc(C(=O)N(C=O)c2cnc(O)c(CN)c2)[nH]1, C14H16N4O4:

38
C14H16N4O4
N 0.0664 -2.6444 -0.7292
H 4.6045 2.2772 -2.3805
C 3.6372 0.4677 -2.2320
H 4.1618 0.0366 -1.3761
H -3.4344 2.4668 2.5319
H -2.3663 3.4318 4.5677
N 0.0534 -0.0205 -3.3066
C -0.8260 -2.4503 0.3356
C -2.3032 0.2561 2.1157
O -1.2928 -3.4085 0.9343
C -1.1775 -1.0975 0.7405
H -0.1829 0.5270 -0.3697
C -0.8501 0.2096 0.4097
C 2.2242 -0.0456 -2.2529
C -1.5576 1.0708 1.2771
C -0.2973 -1.0503 -2.5337
H 2.4992 -1.5139 -0.7139
N -2.0712 -1.0296 1.7936
C -2.1976 2.3862 4.3125
H 0.1349 -4.6668 -0.2799
O 1.5778 1.5123 -3.9509
N 3.6615 1.9368 -2.2537
C 0.5546 -3.9306 -0.9669
H -4.2767 1.9211 3.9835
H 3.3193 2.3094 -1.3772
O 1.3576 -4.1722 -1.8334
C 1.2722 0.4744 -3.1609
H -2.4617 -1.8445 2.2354
C 1.8189 -1.0840 -1.4378
H -1.5258 2.1449 1.2823
H 2.3786 1.9327 -3.5735
O -3.1683 0.5029 3.1068
C -3.3321 1.8833 3.4481
H -1.2442 2.3083 3.7943
H -1.2946 -1.4479 -2.6761
H 4.1511 0.1287 -3.1338
H -2.1413 1.8094 5.2332
C 0.5286 -1.5871 -1.5635

Vibrational wavenumbers, cm⁻¹: 13, 30, 36, 51, 57, 90, 108, 112, 143, 149, 160, 181, 209, 214, 221, 272, 282, 300, 317, 325, 375, 402, 411, 420, 433, 464, 510, 514, 544, 568, 583, 621, 648, 656, 670, 683, 719, 755, 766, 780, 794, 821, 836, 858, 868, 906, 908, 932, 950, 958, 1004, 1012, 1021, 1046, 1063, 1079, 1090, 1118, 1125, 1169, 1186, 1187, 1206, 1254, 1267, 1270, 1297, 1324, 1335, 1336, 1357, 1368, 1396, 1408, 1416, 1421, 1432, 1443, 1472, 1483, 1495, 1510, 1510, 1521, 1524, 1555, 1622, 1635, 1655, 1667, 1693, 1766, 3025, 3050, 3056, 3070, 3103, 3122, 3130, 3146, 3175, 3184, 3266, 3282, 3433, 3507, 3596, 3650
Zero-point energy: 8.193 eV
Entropy at 298.15 K (vibrations below 60 cm^-1 counted as 60): 618.3 J/(mol K)
Rotational constants (GHz): 0.376, 0.172, 0.132

CCOc1ccc(C(=O)OC(=O)c2cnns2)c(B(O)O)c1, C12H11BN2O6S:

33
C12H11BN2O6S
B 0.6012 0.2368 -1.2233
O -0.1777 0.5636 -2.2860
C -0.5603 0.1840 2.5158
O 1.0529 2.4070 0.0966
N 2.0915 4.8861 -3.4239
H -4.2949 -4.3679 1.0906
O 3.2903 2.3978 0.4565
H 2.4402 -0.1452 -0.6446
O 1.0837 2.5068 2.3592
H 4.5516 3.9434 -1.5866
C 2.3413 2.7595 -0.1751
O 1.9464 0.1062 -1.4266
S 1.1006 4.0717 -2.3465
H -3.5830 -5.3411 -0.2020
C -1.4682 -1.7130 1.3597
C -1.3021 -0.9746 2.5378
H -2.8727 -5.3644 1.4168
C 0.7775 1.8890 1.3883
H -0.9966 -1.8480 -0.7350
C -0.1045 -0.1115 0.1437
H -1.5169 -3.9408 -0.1165
H -1.7743 -1.3272 3.4428
C -3.3598 -4.7359 0.6748
H 0.3413 0.6835 -3.0855
N 3.3382 4.8049 -3.0922
C 0.0349 0.6255 1.3258
C 2.4075 3.5842 -1.3910
O -2.2237 -2.8243 1.4704
H -0.4336 0.7752 3.4114
H -2.9451 -2.9470 -0.4584
C -0.8704 -1.2823 0.1760
C 3.5514 4.0830 -1.9614
C -2.4670 -3.5848 0.2884

Vibrational wavenumbers, cm⁻¹: 15, 26, 33, 46, 61, 77, 90, 98, 110, 123, 132, 164, 189, 198, 225, 243, 255, 291, 303, 324, 339, 395, 430, 462, 472, 492, 517, 544, 552, 584, 594, 625, 638, 649, 680, 686, 706, 734, 744, 768, 798, 836, 850, 875, 886, 888, 895, 904, 962, 992, 996, 1014, 1034, 1080, 1083, 1096, 1124, 1149, 1156, 1188, 1226, 1259, 1277, 1296, 1301, 1313, 1328, 1339, 1381, 1406, 1419, 1436, 1446, 1494, 1510, 1527, 1529, 1540, 1616, 1642, 1786, 1848, 3023, 3055, 3070, 3137, 3143, 3202, 3208, 3216, 3255, 3840, 3872
Zero-point energy: 6.346 eV
Entropy at 298.15 K (vibrations below 60 cm^-1 counted as 60): 629.3 J/(mol K)
Rotational constants (GHz): 0.616, 0.129, 0.115

CCOc1ccc(C(=O)Oc2nccnn2)nc1, C11H10N4O3:

28
C11H10N4O3
H -0.2338 1.3284 1.3723
N 2.9255 -1.4272 -0.0500
C -3.6214 3.1885 -1.2756
O 0.5172 -4.0523 0.1984
H 4.7736 0.0571 2.8699
C 2.7526 -1.7975 1.2146
N 0.2872 -0.6351 1.0194
H -3.8538 1.0475 -1.1400
C 4.2215 -0.3568 2.0363
N 3.3821 -1.3439 2.2936
C -1.6926 -0.6393 -0.9556
H 5.0527 0.9486 0.5116
H -2.6300 1.5743 -2.3106
H -2.8305 3.9131 -1.4553
H -1.0992 -2.6969 -1.2378
H -4.0588 3.3846 -0.2994
O 1.8967 -2.8140 1.4325
C -3.0724 1.7864 -1.3341
C 0.0344 -1.7298 0.2896
H -2.4482 -0.6522 -1.7253
C -0.4342 0.4451 0.7800
H -4.3907 3.3165 -2.0348
C 0.8212 -2.9617 0.5738
C -0.9412 -1.7791 -0.6919
C -1.4343 0.5001 -0.2030
N 3.7537 -0.4177 -0.2889
O -2.0653 1.6842 -0.3294
C 4.3881 0.1291 0.7397

Vibrational wavenumbers, cm⁻¹: 28, 44, 55, 68, 98, 118, 122, 134, 183, 239, 254, 288, 305, 376, 398, 404, 427, 446, 518, 534, 555, 594, 643, 652, 669, 721, 756, 796, 813, 835, 843, 864, 880, 926, 938, 944, 981, 999, 1033, 1038, 1069, 1082, 1090, 1123, 1149, 1150, 1186, 1188, 1248, 1304, 1312, 1313, 1343, 1349, 1402, 1405, 1428, 1443, 1459, 1494, 1510, 1513, 1531, 1578, 1596, 1623, 1636, 1830, 3020, 3056, 3066, 3138, 3144, 3183, 3184, 3215, 3217, 3228
Zero-point energy: 5.661 eV
Entropy at 298.15 K (vibrations below 60 cm^-1 counted as 60): 526.0 J/(mol K)
Rotational constants (GHz): 0.774, 0.241, 0.201

CCOc1ccc(C(C)(C)CC(=O)O[C@H]2CCC[C@H]2NO)nc1, C17H26N2O4:

49
C17H26N2O4
C 2.4114 0.5800 0.2073
H -0.0596 1.3215 -0.0920
H -1.0126 -2.6912 -3.5347
C -2.0458 -0.7365 0.7802
H -3.2730 2.5987 2.7144
H -3.7121 1.3568 3.8952
H -2.9427 1.1057 -1.8895
O 1.6338 -0.0702 -0.8068
C 3.2921 1.7100 -0.3264
H 1.1807 -2.8278 0.1838
H -0.1071 -3.9713 -0.1411
C -4.1572 0.8359 1.8696
N -1.1431 -1.5611 0.2285
H 1.8363 -2.4837 -2.9731
O 3.3866 -1.3838 -1.3114
H 1.0055 0.5085 1.8789
C 0.6830 -3.3866 -0.6068
C -2.7350 0.2282 0.0532
C 2.4223 2.1875 1.9267
C -2.4308 0.3552 -1.3039
H 4.2780 1.3402 -0.5969
H -0.5392 3.3904 1.2536
H -1.4915 -3.8038 -2.2500
C -3.2943 1.5271 2.9027
H -2.2096 -0.8678 1.8404
H 2.9250 3.7044 0.4529
H 4.3307 2.9411 1.1708
C -1.4994 -0.4940 -1.8643
H 0.0217 -4.0643 -3.1283
O -0.5018 2.4481 1.4286
H 3.0130 -0.1751 0.7122
O -3.6953 1.0514 0.5362
C 1.4746 1.2369 1.2107
H 1.4052 -4.0635 -1.0648
C -0.6410 -3.3042 -2.7133
C 2.2345 -1.0713 -1.4726
H -2.2688 1.1678 2.8832
C 1.2684 -1.7480 -2.4065
H 2.8260 2.1203 -1.2205
H -1.2674 -0.4110 -2.9172
C 3.3209 2.7566 0.8102
N 0.4663 1.9875 0.4667
H -4.2352 -0.2366 2.0583
H -5.1634 1.2492 1.8775
H 3.0156 1.6189 2.6448
C 0.1086 -2.4607 -1.6741
H 0.8765 -1.0056 -3.1030
C -0.8710 -1.4617 -1.0683
H 1.8803 2.9516 2.4791

Vibrational wavenumbers, cm⁻¹: 11, 34, 42, 51, 57, 62, 81, 90, 99, 114, 138, 146, 176, 188, 191, 219, 235, 248, 254, 290, 300, 303, 312, 314, 343, 366, 376, 402, 425, 456, 479, 485, 486, 532, 545, 566, 604, 638, 658, 676, 705, 765, 785, 806, 812, 830, 846, 853, 880, 893, 909, 910, 919, 921, 944, 959, 963, 969, 981, 989, 1027, 1033, 1035, 1040, 1048, 1086, 1094, 1123, 1131, 1134, 1146, 1163, 1183, 1195, 1198, 1206, 1225, 1230, 1262, 1272, 1292, 1294, 1298, 1307, 1322, 1326, 1338, 1341, 1344, 1349, 1352, 1371, 1402, 1406, 1407, 1411, 1418, 1426, 1429, 1474, 1484, 1490, 1491, 1492, 1494, 1498, 1505, 1505, 1512, 1519, 1525, 1537, 1608, 1646, 1790, 3028, 3029, 3041, 3044, 3049, 3055, 3061, 3071, 3079, 3086, 3107, 3107, 3109, 3114, 3119, 3122, 3123, 3126, 3134, 3136, 3149, 3185, 3193, 3205, 3479, 3838
Zero-point energy: 11.447 eV
Entropy at 298.15 K (vibrations below 60 cm^-1 counted as 60): 675.5 J/(mol K)
Rotational constants (GHz): 0.300, 0.245, 0.152